Conformers of Cc1ccc(COC(=O)CO)cc1 (calculated, isolated molecules, atoms numbered as in the SMILES, hydrogens last, machine-learned potential, ±0.4 kJ/mol)

conformer,shape,energy above the lowest (kJ/mol)
1,C4-C5-C6-O7 -84°; C5-C6-O7-C8 -86°; C6-O7-C8-O9 -4°; O7-C8-C10-O11 177°; C8-C10-O11-H23 3°; hydrogen bond O11-H···O9 2.08 Å,0.00
2,C4-C5-C6-O7 -81°; C5-C6-O7-C8 -84°; C6-O7-C8-O9 -3°; O7-C8-C10-O11 178°; C8-C10-O11-H23 3°; hydrogen bond O11-H···O9 2.08 Å,0.01
3,C4-C5-C6-O7 -94°; C5-C6-O7-C8 -178°; C6-O7-C8-O9 1°; O7-C8-C10-O11 -179°; C8-C10-O11-H23 -1°; hydrogen bond O11-H···O9 2.08 Å,2.75
4,C4-C5-C6-O7 -85°; C5-C6-O7-C8 -88°; C6-O7-C8-O9 -2°; O7-C8-C10-O11 15°; C8-C10-O11-H23 -33°,10.26
5,C4-C5-C6-O7 -102°; C5-C6-O7-C8 179°; C6-O7-C8-O9 -1°; O7-C8-C10-O11 -23°; C8-C10-O11-H23 36°,12.33